Calculated bond dissociation enthalpies of N=C(N)CS (isolated molecules, 298.15 K, ±0.017 eV)

bond	radicals formed	bond dissociation enthalpy (eV)
N-H	[NH]C(=N)CS + [H]	4.387
C-N	N=[C]CS + [NH2]	4.278
N-H	[N]=C(N)CS + [H]	4.165
C-H	N=C(N)[CH]S + [H]	3.804
S-H	N=C(N)C[S] + [H]	3.786
C-C	N=[C]N + [CH2]S	3.641
C-S	[CH2]C(=N)N + [SH]	2.965